# Reaction energies (calculated, gas phase, 298.15 K, from a machine-learned potential, ±1 kcal/mol)

reaction: type, reaction enthalpy (kcal/mol), Gibbs energy of reaction (kcal/mol)
Cc1cnnc(N)c1 + O[N+](=O)[O-] → Cc1cnnc(N)c1[N+](=O)[O-] + O: nitration of the aromatic ring with nitric acid, -26.8, -24.5
Cc1cnnc(N)c1 + ClCl → Cc1cc(N)nnc1Cl + Cl: chlorination of the aromatic ring, -29.9, -28.8
Cc1cnnc(N)c1 + O[N+](=O)[O-] → Cc1cc(N)nnc1[N+](=O)[O-] + O: nitration of the aromatic ring with nitric acid, -26.3, -24.5
Cc1cnnc(N)c1 + ClCl → Nc1cc(CCl)cnn1 + Cl: chlorination of a saturated carbon, -25.4, -24.6
Cc1cnnc(N)c1 + ClCl → Cc1cnnc(N)c1Cl + Cl: chlorination of the aromatic ring, -30.4, -29.4
ON=CC(NC1NCCCCCO1)c1ccccc1 + ClCl → ON=CC(NC1NCCCCCO1)c1ccc(Cl)cc1 + Cl: chlorination of the aromatic ring, -24.4, -24.0
ON=CC(NC1NCCCCCO1)c1ccccc1 + ClCl → ON=CC(NC1NCCC(Cl)CCO1)c1ccccc1 + Cl: chlorination of a saturated carbon, -29.0, -28.0
ON=CC(NC1NCCCCCO1)c1ccccc1 + ClCl → ON=CC(NC1NCCCC(Cl)CO1)c1ccccc1 + Cl: chlorination of a saturated carbon, -29.4, -28.8
ON=CC(NC1NCCCCCO1)c1ccccc1 + C → Cc1ccccc1 + ON=CCNC1NCCCCCO1: exchange of groups with methane, 8.8, 5.2
ON=CC(NC1NCCCCCO1)c1ccccc1 + [H][H] → ONCC(NC1NCCCCCO1)c1ccccc1: hydrogenation of the C=N bond, -10.1, -1.9
ON=CC(NC1NCCCCCO1)c1ccccc1 + O[N+](=O)[O-] → O=[N+]([O-])c1ccc(C(C=NO)NC2NCCCCCO2)cc1 + O: nitration of the aromatic ring with nitric acid, -27.3, -26.1
ON=CC(NC1NCCCCCO1)c1ccccc1 + ClCl → ON=CC(NC1NCCCCCO1)c1ccccc1Cl + Cl: chlorination of the aromatic ring, -25.4, -25.1
ON=CC(NC1NCCCCCO1)c1ccccc1 + O[N+](=O)[O-] → O=[N+]([O-])c1ccccc1C(C=NO)NC1NCCCCCO1 + O: nitration of the aromatic ring with nitric acid, -24.4, -22.3